## Computed bond strengths (isolated molecules, 298.15 K, ±0.5 kcal/mol)

### Cc1ccccc1Cc1ccccc1

| bond | radicals formed | bond dissociation enthalpy (kcal/mol) |
| --- | --- | --- |
| C-C | [CH3] + [c]1ccccc1Cc1ccccc1 | 103.7 |
| C-C | Cc1[c]cccc1 + [CH2]c1ccccc1 | 90.9 |
| C-C | [CH2]c1ccccc1C + [c]1ccccc1 | 90.8 |
| C-H | [CH2]c1ccccc1Cc1ccccc1 + [H] | 90.0 |
| C-H | Cc1[c]cccc1Cc1ccccc1 + [H] | 112.4 |
| C-H | Cc1c[c]ccc1Cc1ccccc1 + [H] | 112.7 |
| C-H | Cc1cc[c]cc1Cc1ccccc1 + [H] | 112.8 |
| C-H | Cc1ccc[c]c1Cc1ccccc1 + [H] | 112.4 |
| C-H | Cc1ccccc1[CH]c1ccccc1 + [H] | 83.8 |
| C-H | Cc1ccccc1Cc1[c]cccc1 + [H] | 112.5 |
| C-H | Cc1ccccc1Cc1c[c]ccc1 + [H] | 112.4 |
| C-H | Cc1ccccc1Cc1cc[c]cc1 + [H] | 112.9 |

### Cc1ccccc1Cl

| bond | radicals formed | bond dissociation enthalpy (kcal/mol) |
| --- | --- | --- |
| C-C | [CH3] + Clc1[c]cccc1 | 105.8 |
| C-Cl | Cc1[c]cccc1 + [Cl] | 97.6 |
| C-H | [CH2]c1ccccc1Cl + [H] | 90.3 |
| C-H | Cc1[c]cccc1Cl + [H] | 112.6 |
| C-H | Cc1c[c]ccc1Cl + [H] | 113.2 |
| C-H | Cc1cc[c]cc1Cl + [H] | 113.1 |
| C-H | Cc1ccc[c]c1Cl + [H] | 114.2 |

### Cc1ccccc1F

| bond | radicals formed | bond dissociation enthalpy (kcal/mol) |
| --- | --- | --- |
| C-C | [CH3] + Fc1[c]cccc1 | 106.2 |
| C-F | Cc1[c]cccc1 + [F] | 126.9 |
| C-H | [CH2]c1ccccc1F + [H] | 90.1 |
| C-H | Cc1[c]cccc1F + [H] | 112.8 |
| C-H | Cc1c[c]ccc1F + [H] | 113.4 |
| C-H | Cc1cc[c]cc1F + [H] | 113.2 |
| C-H | Cc1ccc[c]c1F + [H] | 115.0 |

### Cc1ccccc1N

| bond | radicals formed | bond dissociation enthalpy (kcal/mol) |
| --- | --- | --- |
| C-C | [CH3] + Nc1[c]cccc1 | 104.1 |
| C-N | Cc1[c]cccc1 + [NH2] | 104.3 |
| C-H | [CH2]c1ccccc1N + [H] | 89.4 |
| C-H | Cc1[c]cccc1N + [H] | 112.3 |
| C-H | Cc1c[c]ccc1N + [H] | 113.4 |
| C-H | Cc1cc[c]cc1N + [H] | 112.6 |
| C-H | Cc1ccc[c]c1N + [H] | 113.0 |
| N-H | Cc1ccccc1[NH] + [H] | 90.0 |

### Cc1ccccc1N(C)C

| bond | radicals formed | bond dissociation enthalpy (kcal/mol) |
| --- | --- | --- |
| C-C | [CH3] + CN(C)c1[c]cccc1 | 100.4 |
| C-N | Cc1[c]cccc1 + C[N]C | 92.8 |
| C-N | C[N]c1ccccc1C + [CH3] | 67.3 |
| C-H | [CH2]c1ccccc1N(C)C + [H] | 89.0 |
| C-H | Cc1[c]cccc1N(C)C + [H] | 112.0 |
| C-H | Cc1c[c]ccc1N(C)C + [H] | 113.0 |
| C-H | Cc1cc[c]cc1N(C)C + [H] | 112.3 |
| C-H | Cc1ccc[c]c1N(C)C + [H] | 111.7 |
| C-H | [CH2]N(C)c1ccccc1C + [H] | 91.6 |

### Cc1ccccc1S

| bond | radicals formed | bond dissociation enthalpy (kcal/mol) |
| --- | --- | --- |
| C-C | [CH3] + Sc1[c]cccc1 | 103.6 |
| C-S | Cc1[c]cccc1 + [SH] | 87.8 |
| C-H | [CH2]c1ccccc1S + [H] | 89.5 |
| C-H | Cc1[c]cccc1S + [H] | 111.9 |
| C-H | Cc1c[c]ccc1S + [H] | 112.6 |
| C-H | Cc1cc[c]cc1S + [H] | 112.9 |
| C-H | Cc1ccc[c]c1S + [H] | 111.9 |
| S-H | Cc1ccccc1[S] + [H] | 80.0 |